# Conformers (calculated, gas phase, atoms numbered as in the SMILES, hydrogens last, ±0.4 kJ/mol)

## Fc1snnc1NCN[C@@H]1CNc2nccnc2C1

conformer  shape                                                                       relative energy (kJ/mol)
1          N5-C6-N7-C8 -22°; C6-N7-C8-N9 76°; N7-C8-N9-C10 52°; C8-N9-C10-C11 -179°    0.00
2          N5-C6-N7-C8 147°; C6-N7-C8-N9 -49°; N7-C8-N9-C10 -51°; C8-N9-C10-C11 -77°   4.43
3          N5-C6-N7-C8 -19°; C6-N7-C8-N9 78°; N7-C8-N9-C10 56°; C8-N9-C10-C11 -95°     4.59
4          N5-C6-N7-C8 -25°; C6-N7-C8-N9 78°; N7-C8-N9-C10 60°; C8-N9-C10-C11 -85°     4.61
5          N5-C6-N7-C8 -15°; C6-N7-C8-N9 -66°; N7-C8-N9-C10 -165°; C8-N9-C10-C11 -63°  6.07

## NCCC(=O)C[C@@H](O)c1cccs1

conformer  shape                                                                                                                       relative energy (kJ/mol)
1          H14-N1-C2-C3 -75°; N1-C2-C3-C4 67°; C2-C3-C4-O5 3°; C3-C4-C6-C7 174°; C4-C6-C7-O8 62°; hydrogen bond O8-H···O5 2.06 Å       0.00
2          H14-N1-C2-C3 -54°; N1-C2-C3-C4 -65°; C2-C3-C4-O5 -12°; C3-C4-C6-C7 -119°; C4-C6-C7-O8 -67°; hydrogen bond O8-H···O5 1.97 Å  0.08
3          H14-N1-C2-C3 58°; N1-C2-C3-C4 66°; C2-C3-C4-O5 6°; C3-C4-C6-C7 -131°; C4-C6-C7-O8 -64°; hydrogen bond O8-H···O5 1.96 Å      3.26
4          H14-N1-C2-C3 -62°; N1-C2-C3-C4 -53°; C2-C3-C4-O5 130°; C3-C4-C6-C7 -144°; C4-C6-C7-O8 -64°; hydrogen bond O8-H···O5 1.96 Å  5.17
5          H14-N1-C2-C3 -174°; N1-C2-C3-C4 176°; C2-C3-C4-O5 -8°; C3-C4-C6-C7 166°; C4-C6-C7-O8 63°; hydrogen bond O8-H···O5 2.03 Å    5.39

## CC(=O)NCNC(=O)OCCl

conformer  shape                                                                                      relative energy (kJ/mol)
1          C1-C2-N4-C5 -176°; C2-N4-C5-N6 69°; N4-C5-N6-C7 71°; C5-N6-C7-O8 12°; N6-C7-O9-C10 175°    0.00
2          C1-C2-N4-C5 -175°; C2-N4-C5-N6 69°; N4-C5-N6-C7 71°; C5-N6-C7-O8 12°; N6-C7-O9-C10 -179°   10.06
3          C1-C2-N4-C5 176°; C2-N4-C5-N6 -69°; N4-C5-N6-C7 -71°; C5-N6-C7-O8 -11°; N6-C7-O9-C10 178°  10.08
4          C1-C2-N4-C5 -176°; C2-N4-C5-N6 70°; N4-C5-N6-C7 70°; C5-N6-C7-O8 12°; N6-C7-O9-C10 -178°   10.23
5          C1-C2-N4-C5 -175°; C2-N4-C5-N6 68°; N4-C5-N6-C7 70°; C5-N6-C7-O8 -167°; N6-C7-O9-C10 178°  16.41

## O=C(O)CCc1cccc(CCO)c1

conformer  shape                                                                                        relative energy (kJ/mol)
1          O1-C2-O3-H15 1°; O1-C2-C4-C5 26°; C2-C4-C5-C6 71°; C4-C5-C6-C7 -96°; C9-C10-C11-C12 93°      0.00
2          O1-C2-O3-H15 1°; O1-C2-C4-C5 25°; C2-C4-C5-C6 70°; C4-C5-C6-C7 -99°; C9-C10-C11-C12 94°      0.04
3          O1-C2-O3-H15 1°; O1-C2-C4-C5 26°; C2-C4-C5-C6 71°; C4-C5-C6-C7 83°; C9-C10-C11-C12 81°       0.10
4          O1-C2-O3-H15 1°; O1-C2-C4-C5 26°; C2-C4-C5-C6 69°; C4-C5-C6-C7 80°; C9-C10-C11-C12 -98°      4.15
5          O1-C2-O3-H15 -1°; O1-C2-C4-C5 -26°; C2-C4-C5-C6 -71°; C4-C5-C6-C7 -84°; C9-C10-C11-C12 -92°  4.52

## O=C(Nc1cn[nH]n1)Nc1nnn[nH]1

conformer  shape                                                                                                                                       relative energy (kJ/mol)
1          O1-C2-N3-C4 -180°; C2-N3-C4-C5 -180°; O1-C2-N9-C10 0°; C2-N9-C10-N11 179°; hydrogen bond N9-H···N8 1.94 Å; hydrogen bond N14-H···O1 2.11 Å  0.00
2          O1-C2-N3-C4 0°; C2-N3-C4-C5 -1°; O1-C2-N9-C10 0°; C2-N9-C10-N11 -180°; hydrogen bond N14-H···O1 2.13 Å                                      9.67
3          O1-C2-N3-C4 179°; C2-N3-C4-C5 52°; O1-C2-N9-C10 0°; C2-N9-C10-N11 -178°; hydrogen bond N14-H···O1 2.12 Å                                    16.65
4          O1-C2-N3-C4 0°; C2-N3-C4-C5 1°; O1-C2-N9-C10 -179°; C2-N9-C10-N11 -2°; hydrogen bond N3-H···N11 1.94 Å                                      17.20

## C#CC[C@@H]1CC[C@@H](c2ccc(Cl)cc2)C1=O

conformer  shape                              relative energy (kJ/mol)
1          C2-C3-C4-C5 55°; C6-C7-C8-C9 -2°   0.00
2          C2-C3-C4-C5 -64°; C6-C7-C8-C9 -2°  0.98
3          C2-C3-C4-C5 -64°; C6-C7-C8-C9 85°  1.88
4          C2-C3-C4-C5 52°; C6-C7-C8-C9 2°    5.63
5          C2-C3-C4-C5 -66°; C6-C7-C8-C9 4°   6.51